## Calculated geometry and vibrations of OB(O)/N=C/C=C\c1ccco1, C7H8BNO3 (gas phase, Å, at the energy minimum)

Harmonic vibrations (cm^-1): 18, 43, 63, 111, 137, 164, 217, 274, 317, 428, 455, 517, 539, 596, 604, 611, 668, 703, 750, 755, 795, 837, 880, 885, 901, 944, 1000, 1013, 1033, 1034, 1038, 1096, 1108, 1186, 1232, 1244, 1318, 1365, 1388, 1430, 1434, 1436, 1525, 1591, 1671, 1676, 3102, 3170, 3190, 3259, 3271, 3293, 3866, 3876
Zero-point energy: 4.095 eV
Entropy at 298.15 K (vibrations below 60 cm^-1 counted as 60): 444.8 J/(mol K)
Rotational constants (GHz): 2.316, 0.399, 0.346

20
C7H8BNO3
H -2.74 -0.26 0.17
H -1.57 -4.64 -0.47
C -0.01 1.82 0.64
C -1.32 1.22 0.56
O -0.74 -4.56 -0.94
H 0.25 -0.88 -0.36
H 1.17 -3.73 -2.12
H 3.13 1.51 0.23
C -1.69 -0.01 0.16
C 2.17 1.93 0.47
H -2.10 1.90 0.87
C 0.35 3.08 1.04
H 2.41 3.98 1.15
O 0.70 -2.94 -1.84
H -0.32 3.85 1.36
C -0.82 -1.08 -0.31
N -1.32 -2.21 -0.66
C 1.77 3.15 0.92
O 1.11 1.11 0.29
B -0.43 -3.25 -1.15